# Vibrations (calculated, isolated molecules, harmonic)

## C/C=C\n1cc2ncc(S(C)(=O)=O)cc2c1N, C11H13N3O2S

Frequencies (harmonic, cm-1): 33, 38, 66, 90, 120, 145, 163, 193, 198, 213, 218, 237, 260, 296, 315, 324, 360, 409, 433, 456, 480, 508, 537, 555, 600, 620, 634, 655, 694, 728, 756, 772, 778, 792, 829, 887, 931, 944, 950, 971, 972, 974, 997, 1064, 1072, 1104, 1151, 1164, 1186, 1220, 1246, 1264, 1339, 1352, 1370, 1373, 1400, 1406, 1437, 1452, 1461, 1462, 1474, 1497, 1502, 1529, 1577, 1585, 1638, 1666, 1721, 3040, 3059, 3104, 3138, 3164, 3167, 3176, 3176, 3186, 3207, 3296, 3521, 3628
Zero-point energy: 6.367 eV
Entropy at 298.15 K (vibrations below 60 cm^-1 counted as 60): 535.1 J/(mol K)
Rotational constants (GHz): 1.193, 0.203, 0.184

## N#CC[C@@H](N)C(N)=O, C4H7N3O

Frequencies (harmonic, cm-1): 59, 76, 130, 248, 261, 331, 370, 375, 409, 465, 520, 593, 657, 729, 848, 884, 915, 960, 1066, 1106, 1148, 1174, 1250, 1292, 1354, 1382, 1433, 1474, 1597, 1670, 1766, 2296, 3058, 3073, 3135, 3497, 3584, 3594, 3741
Zero-point energy: 3.256 eV
Entropy at 298.15 K (vibrations below 60 cm^-1 counted as 60): 381.1 J/(mol K)
Rotational constants (GHz): 4.601, 1.220, 0.997